Enthalpies of homolysis (computed, isolated molecules, 298.15 K, ±1.9 kJ/mol)

**CSCC(=O)NCCN**

bond,radicals formed,enthalpy of homolysis (kJ/mol)
C-S,C[S] + [CH2]C(=O)NCCN,295
C-S,[CH3] (methyl radical) + NCCNC(=O)C[S],311
C-C,[CH2]NC(=O)CSC + [CH2]N,323
C-C,[CH2]SC + NCCN[C]=O,338
C-N,[CH2]CNC(=O)CSC + [NH2] (amino radical),366
C-H,CS[CH]C(=O)NCCN + [H] (hydrogen atom),373
C-H,CSCC(=O)NC[CH]N + [H] (hydrogen atom),381
C-H,CSCC(=O)N[CH]CN + [H] (hydrogen atom),386
C-H,[CH2]SCC(=O)NCCN + [H] (hydrogen atom),396
C-N,CSC[C]=O + [NH]CCN,413
N-H,CSCC(=O)NCC[NH] + [H] (hydrogen atom),414
C-N,CSCC([NH])=O + [CH2]CN,415
N-H,CSCC(=O)[N]CCN + [H] (hydrogen atom),453

**CSCC(=O)NCCl**

bond,radicals formed,enthalpy of homolysis (kJ/mol)
C-S,C[S] + [CH2]C(=O)NCCl,306
C-S,[CH3] (methyl radical) + O=C(C[S])NCCl,317
C-Cl,[CH2]NC(=O)CSC + [Cl] (chlorine atom),329
C-C,[CH2]SC + O=[C]NCCl,349
C-H,CS[CH]C(=O)NCCl + [H] (hydrogen atom),378
C-H,CSCC(=O)N[CH]Cl + [H] (hydrogen atom),399
C-H,[CH2]SCC(=O)NCCl + [H] (hydrogen atom),400
C-N,CSCC([NH])=O + [CH2]Cl,405
C-N,CSC[C]=O + [NH]CCl,412
N-H,CSCC(=O)[N]CCl + [H] (hydrogen atom),465

**CSCC(=O)NCO**

bond,radicals formed,enthalpy of homolysis (kJ/mol)
C-S,C[S] + [CH2]C(=O)NCO,297
C-S,[CH3] (methyl radical) + O=C(C[S])NCO,314
C-C,[CH2]SC + O=[C]NCO,347
C-H,CS[CH]C(=O)NCO + [H] (hydrogen atom),371
C-O,[CH2]NC(=O)CSC + [OH] (hydroxyl radical),388
C-H,CSCC(=O)N[CH]O + [H] (hydrogen atom),388
C-H,[CH2]SCC(=O)NCO + [H] (hydrogen atom),399
C-N,CSC[C]=O + [NH]CO,417
C-N,CSCC([NH])=O + [CH2]O,417
O-H,CSCC(=O)NC[O] + [H] (hydrogen atom),450
N-H,CSCC(=O)[N]CO + [H] (hydrogen atom),458

**CSCNC(=O)CBr**

bond,radicals formed,enthalpy of homolysis (kJ/mol)
C-Br,[CH2]C(=O)NCSC + [Br] (bromine atom),276
C-S,C[S] + [CH2]NC(=O)CBr,282
C-S,[CH3] (methyl radical) + O=C(CBr)NC[S],315
C-C,CSCN[C]=O + [CH2]Br,362
C-N,[CH2]SC + [NH]C(=O)CBr,382
C-H,CS[CH]NC(=O)CBr + [H] (hydrogen atom),383
C-H,CSCNC(=O)[CH]Br + [H] (hydrogen atom),394
C-H,[CH2]SCNC(=O)CBr + [H] (hydrogen atom),396
C-N,CSC[NH] + O=[C]CBr,408
N-H,CSC[N]C(=O)CBr + [H] (hydrogen atom),454